Geometry (calculated, gas phase, Å, at the energy minimum)

CN[C@H]1CCC[C@H]2C[C@@H]([C@H](O)n3cnnn3)C[C@H]21, C12H21N5O

Rotational constants (GHz): 0.632, 0.271, 0.232

39
CN[C@H]1CCC[C@H]2C[C@@H]([C@H](O)n3cnnn3)C[C@H]21 C12H21N5O
C 3.63 0.75 0.43
N 2.47 1.60 0.20
C 1.39 1.38 1.15
C 0.36 2.50 1.00
C -0.84 2.27 1.92
C -1.50 0.94 1.60
C -0.52 -0.22 1.77
C -1.07 -1.53 1.18
C -0.58 -1.56 -0.30
C -1.75 -1.53 -1.27
O -2.48 -2.71 -1.10
N -1.29 -1.41 -2.65
C -0.29 -2.01 -3.32
N -0.34 -1.64 -4.58
N -1.41 -0.81 -4.67
N -1.98 -0.66 -3.52
C 0.36 -0.36 -0.47
C 0.77 0.00 0.96
H 3.96 0.74 1.48
H 4.46 1.09 -0.19
H 3.41 -0.28 0.14
H 2.76 2.57 0.25
H 1.77 1.42 2.19
H 0.03 2.54 -0.04
H 0.84 3.45 1.23
H -1.55 3.09 1.81
H -0.51 2.28 2.96
H -2.37 0.77 2.25
H -1.87 0.97 0.58
H -0.30 -0.34 2.83
H -0.67 -2.39 1.71
H -2.15 -1.59 1.25
H -0.05 -2.50 -0.48
H -2.36 -0.65 -1.10
H -3.29 -2.64 -1.62
H 0.42 -2.67 -2.87
H 1.22 -0.58 -1.10
H -0.16 0.48 -0.94
H 1.49 -0.75 1.30

CN[C@H]1CCC[C@H]2CCC[C@H]2C1, C11H21N

Rotational constants (GHz): 1.479, 0.633, 0.471

33
CN[C@H]1CCC[C@H]2CCC[C@H]2C1 C11H21N
C 0.56 -1.75 -3.31
N -0.09 -0.49 -2.98
C 0.30 0.04 -1.67
C 0.01 1.54 -1.68
C 0.42 2.29 -0.42
C -0.32 1.87 0.86
C 0.26 0.65 1.56
C -0.42 0.39 2.91
C -0.24 -1.11 3.14
C -0.52 -1.67 1.76
C 0.19 -0.71 0.79
C -0.47 -0.70 -0.58
H 1.66 -1.70 -3.24
H 0.22 -2.54 -2.64
H 0.29 -2.04 -4.33
H 0.15 0.19 -3.69
H 1.38 -0.11 -1.50
H 0.53 1.98 -2.53
H -1.06 1.67 -1.85
H 0.23 3.35 -0.60
H 1.49 2.20 -0.26
H -1.38 1.71 0.63
H -0.29 2.70 1.57
H 1.32 0.87 1.75
H -0.01 1.01 3.70
H -1.49 0.61 2.83
H 0.80 -1.32 3.43
H -0.89 -1.51 3.92
H -0.19 -2.70 1.62
H -1.59 -1.64 1.57
H 1.22 -1.06 0.65
H -0.59 -1.74 -0.89
H -1.49 -0.30 -0.52

CN[C@H]1CCC[C@H]2CCC[C@@H]2C1, C11H21N

Rotational constants (GHz): 1.638, 0.594, 0.477

33
CN[C@H]1CCC[C@H]2CCC[C@@H]2C1 C11H21N
C 1.90 -3.35 -0.97
N 1.97 -2.20 -0.07
C 0.84 -1.29 -0.20
C -0.37 -1.83 0.57
C -1.71 -1.39 -0.01
C -2.09 0.08 0.20
C -1.03 1.08 -0.22
C -1.50 2.53 -0.16
C -0.19 3.32 -0.18
C 0.70 2.53 0.78
C 0.21 1.06 0.70
C 1.31 0.10 0.25
H 1.05 -3.98 -0.70
H 2.80 -3.95 -0.87
H 1.78 -3.07 -2.03
H 2.82 -1.69 -0.27
H 0.54 -1.22 -1.26
H -0.28 -1.55 1.63
H -0.32 -2.92 0.54
H -2.50 -2.01 0.42
H -1.70 -1.60 -1.08
H -3.02 0.28 -0.34
H -2.31 0.25 1.26
H -0.71 0.87 -1.25
H -2.03 2.71 0.78
H -2.17 2.79 -0.98
H -0.31 4.36 0.11
H 0.23 3.30 -1.19
H 0.59 2.91 1.80
H 1.76 2.61 0.53
H -0.13 0.75 1.69
H 2.01 -0.04 1.08
H 1.87 0.56 -0.57

CN[C@H]1CCC[C@@H]2CCC[C@@H]2C1, C11H21N

Rotational constants (GHz): 1.438, 0.675, 0.504

33
CN[C@H]1CCC[C@@H]2CCC[C@@H]2C1 C11H21N
C -1.55 0.03 3.44
N -0.52 0.61 2.59
C -0.97 0.85 1.21
C -0.08 1.94 0.62
C -0.28 2.24 -0.86
C 0.01 1.07 -1.82
C 1.00 0.04 -1.29
C 1.41 -0.97 -2.37
C 1.67 -2.27 -1.62
C 0.54 -2.27 -0.59
C 0.48 -0.82 -0.09
C -0.91 -0.46 0.42
H -2.49 0.60 3.44
H -1.18 -0.03 4.46
H -1.78 -0.98 3.11
H -0.23 1.49 2.99
H -2.01 1.21 1.20
H 0.96 1.65 0.80
H -0.25 2.86 1.18
H -1.29 2.61 -1.03
H 0.39 3.06 -1.11
H -0.92 0.55 -2.07
H 0.39 1.46 -2.76
H 1.90 0.57 -0.96
H 0.57 -1.12 -3.06
H 2.26 -0.63 -2.96
H 1.67 -3.15 -2.26
H 2.63 -2.23 -1.11
H -0.40 -2.53 -1.10
H 0.68 -2.99 0.22
H 1.17 -0.72 0.74
H -1.62 -0.42 -0.41
H -1.27 -1.27 1.07

CN[C@H]1CCC[C@H]2CCCC[C@H]21, C11H21N

Rotational constants (GHz): 1.258, 0.808, 0.584

33
CN[C@H]1CCC[C@H]2CCCC[C@H]21 C11H21N
C 0.37 -3.14 1.19
N 0.84 -1.84 1.65
C -0.08 -0.75 1.35
C 0.34 0.49 2.13
C -0.59 1.66 1.85
C -0.67 1.96 0.36
C -1.10 0.72 -0.42
C -1.21 0.98 -1.92
C 0.14 1.14 -2.60
C 1.03 -0.06 -2.32
C 1.19 -0.30 -0.82
C -0.17 -0.48 -0.15
H 0.44 -3.20 0.10
H -0.68 -3.35 1.46
H 1.00 -3.92 1.60
H 0.98 -1.88 2.65
H -1.11 -1.01 1.68
H 1.37 0.75 1.85
H 0.36 0.26 3.20
H -0.26 2.55 2.40
H -1.59 1.42 2.22
H 0.31 2.31 0.01
H -1.38 2.77 0.17
H -2.10 0.44 -0.05
H -1.83 1.86 -2.10
H -1.73 0.13 -2.39
H 0.64 2.05 -2.23
H 0.01 1.28 -3.67
H 0.59 -0.95 -2.77
H 2.01 0.07 -2.79
H 1.81 -1.17 -0.63
H 1.73 0.55 -0.38
H -0.64 -1.35 -0.62